# Conformers of COCCNC(=O)CB(O)O, calculated (gas phase, atoms numbered as in the SMILES, hydrogens last, ±0.4 kJ/mol)

| conformer | shape | relative energy (kJ/mol) |
| --- | --- | --- |
| 1 | C1-O2-C3-C4 177°; O2-C3-C4-N5 -60°; C3-C4-N5-C6 -111°; C4-N5-C6-O7 -4°; N5-C6-C8-B9 142°; hydrogen bond O10-H···O7 1.85 Å | 0.00 |
| 2 | C1-O2-C3-C4 -84°; O2-C3-C4-N5 177°; C3-C4-N5-C6 -83°; C4-N5-C6-O7 -2°; N5-C6-C8-B9 141°; hydrogen bond O11-H···O7 1.86 Å | 11.04 |
| 3 | C1-O2-C3-C4 177°; O2-C3-C4-N5 179°; C3-C4-N5-C6 82°; C4-N5-C6-O7 -1°; N5-C6-C8-B9 139°; hydrogen bond O10-H···O7 1.87 Å | 21.65 |
| 4 | C1-O2-C3-C4 -178°; O2-C3-C4-N5 -56°; C3-C4-N5-C6 105°; C4-N5-C6-O7 17°; N5-C6-C8-B9 85°; hydrogen bond O10-H···O2 1.87 Å | 23.64 |
| 5 | C1-O2-C3-C4 180°; O2-C3-C4-N5 62°; C3-C4-N5-C6 -119°; C4-N5-C6-O7 -12°; N5-C6-C8-B9 -61°; hydrogen bond N5-H···O10 2.24 Å | 48.32 |